## Electron affinities of radicals, computed (isolated molecules, 298.15 K, ±2 kJ/mol)

{"radical": "[C]#CCNc1cccc(CC)c1", "anion": "[C-]#CCNc1cccc(CC)c1", "electron_affinity_kj_per_mol": 313.5}
{"radical": "C#CC[N]c1cccc(CC)c1", "anion": "C#CC[N-]c1cccc(CC)c1", "electron_affinity_kj_per_mol": 177.2}
{"radical": "[C]#CCNc1cccc(Cl)c1", "anion": "[C-]#CCNc1cccc(Cl)c1", "electron_affinity_kj_per_mol": 328.4}
{"radical": "C#CC[N]c1cccc(Cl)c1", "anion": "C#CC[N-]c1cccc(Cl)c1", "electron_affinity_kj_per_mol": 212.2}
{"radical": "[C]#CCNc1cccc(F)c1", "anion": "[C-]#CCNc1cccc(F)c1", "electron_affinity_kj_per_mol": 326.5}
{"radical": "C#CC[N]c1cccc(F)c1", "anion": "C#CC[N-]c1cccc(F)c1", "electron_affinity_kj_per_mol": 205.1}
{"radical": "[C]#CCNc1cccc(N(C)C)c1", "anion": "[C-]#CCNc1cccc(N(C)C)c1", "electron_affinity_kj_per_mol": 309.0}
{"radical": "C#CC[N]c1cccc(N(C)C)c1", "anion": "C#CC[N-]c1cccc(N(C)C)c1", "electron_affinity_kj_per_mol": 173.7}
{"radical": "[C]#CCNc1cccc(N)c1", "anion": "[C-]#CCNc1cccc(N)c1", "electron_affinity_kj_per_mol": 312.0}
{"radical": "C#CC[N]c1cccc(N)c1", "anion": "C#CC[N-]c1cccc(N)c1", "electron_affinity_kj_per_mol": 176.4}
{"radical": "C#CCNc1cccc([NH])c1", "anion": "C#CCNc1cccc([NH-])c1", "electron_affinity_kj_per_mol": 160.9}
{"radical": "[C]#CCNc1cccc(OC(C)=O)c1", "anion": "[C-]#CCNc1cccc(OC(C)=O)c1", "electron_affinity_kj_per_mol": 323.6}
{"radical": "C#CC[N]c1cccc(OC(C)=O)c1", "anion": "C#CC[N-]c1cccc(OC(C)=O)c1", "electron_affinity_kj_per_mol": 210.8}
{"radical": "C#CCNc1cccc(OC([CH2])=O)c1", "anion": "C#CCNc1cccc(OC([CH2-])=O)c1", "electron_affinity_kj_per_mol": 214.6}